**Bonds broken and formed (calculated, isolated molecules, 298.15 K, bond dissociation enthalpies in kcal/mol, from a machine-learned potential, ±0.6 kcal/mol)**

O=Cc1cc(C(F)(F)F)n[nH]1 + chloromethane (CCl) -> methane (C) + O=Cc1[nH]nc(C(F)(F)F)c1Cl; broken H-C in O=Cc1cc(C(F)(F)F)n[nH]1 122.4, C-Cl in chloromethane (CCl) 83.6; formed H-C in methane (C) 104.7, C-Cl in O=Cc1[nH]nc(C(F)(F)F)c1Cl 100.7; ΔH 206.0 - 205.4 = 0.6 kcal/mol

O=Cc1cc(C2CO2)[nH]n1 + chloromethane (CCl) -> methane (C) + O=Cc1cc(C2(Cl)CO2)[nH]n1; broken H-C in O=Cc1cc(C2CO2)[nH]n1 99.3, C-Cl in chloromethane (CCl) 83.6; formed H-C in methane (C) 104.7, C-Cl in O=Cc1cc(C2(Cl)CO2)[nH]n1 82.8; ΔH 182.9 - 187.5 = -4.6 kcal/mol